## Computed isomers (gas phase, 298.15 K)

### C8H14F2N2O3S2 (±0.012 eV)

isomer                                              enthalpy above the lowest of these (eV)
ON[C@@H]1S[C@@]2(O)N[C@H](C(F)F)[C@H]2[C@H]1OCCS    0.000
ON[C@@H]1S[C@]2(O)N[C@@H](C(F)F)[C@@H]2[C@@H]1OCCS  0.006
ON[C@@H]1S[C@@]2(O)N[C@@H](C(F)F)[C@H]2[C@@H]1OCCS  0.044
ON[C@@H]1S[C@@]2(O)N[C@H](C(F)F)[C@@H]2[C@@H]1OCCS  0.961

### C9H10N2S (±0.01 eV)

isomer                enthalpy above the lowest of these (eV)
C/N=C(/CC#N)Cc1cccs1  0.000
C/N=C(\CC#N)Cc1cccs1  0.029

### C8H10O2 (±0.009 eV)

isomer                      enthalpy above the lowest of these (eV)
CC#C[C@@H]1C[C@H]1C(=O)OC   0.000
CC#C[C@@H]1C[C@@H]1C(=O)OC  0.088

### C13H16N2 (±0.011 eV)

isomer                      enthalpy above the lowest of these (eV)
C=CC(C=C)N/C=C\c1ccc(N)cc1  0.000
C=CC(C=C)N/C=C/c1ccc(N)cc1  0.024

### C9H18O4 (±0.02 eV)

isomer                             enthalpy above the lowest of these (eV)
CC(=O)O[C@@H](O)[C@H](O)CC(C)(C)C  0.000
CO[C@@](O)(CC(C)(C)C)OC(C)=O       0.159

### C10H20N2O2 (±0.01 eV)

isomer                                  enthalpy above the lowest of these (eV)
CCO[C@@H]1C[C@H](N)CC[C@@H](C(N)=O)C1   0.000
CCO[C@@H]1C[C@H](N)CC[C@H](C(N)=O)C1    0.040
CCO[C@@H]1C[C@@H](N)CC[C@@H](C(N)=O)C1  0.040
CCO[C@@H]1C[C@@H](N)CC[C@H](C(N)=O)C1   0.054

### C13H17N5OS (±0.013 eV)

isomer                                 enthalpy above the lowest of these (eV)
CCSc1n[nH]nc1/C=N/[C@@H]1CCCCc2ncoc21  0.000
CCSc1n[nH]nc1/C=N\[C@@H]1CCCCc2ncoc21  0.257

### C7H13Cl (±0.008 eV)

isomer            enthalpy above the lowest of these (eV)
CC(C)(C)C/C=C\Cl  0.000
CC(C)(C)C/C=C/Cl  0.026